Calculated positions (Å) and forces (kcal/mol/Å, ±0.2), distorted molecules. Atoms in the order of the SMILES, hydrogens last

CSC[C@H](C(=O)O)C(C)(C)C

Energy above the relaxed shape: 182.0 kcal/mol

atom x y z Fx Fy Fz
C1 2.124 1.179 -2.513 86.5 120.9 61.3
S2 2.225 -0.395 -1.899 38.4 -62.4 -27.3
C3 0.599 -0.738 -1.336 98.4 36.9 108.6
C4 0.594 -0.108 0.107 -92.1 102.2 -113.1
C5 1.491 -0.662 1.139 -176.5 -183.7 -147.7
O6 1.374 -1.894 1.317 48.2 34.7 8.1
O7 1.868 0.186 1.880 70.2 156.0 92.9
C8 -1.073 -0.061 0.412 75.1 -14.8 72.9
C9 -1.886 1.040 -0.403 -54.7 -112.9 -2.3
C10 -1.530 -1.777 0.364 11.6 184.2 240.0
C11 -0.981 0.559 2.074 -137.8 -84.2 -95.3
H12 1.980 1.948 -1.613 10.8 -30.8 -26.8
H13 3.240 1.565 -2.871 -69.6 -30.0 10.6
H14 1.350 1.580 -3.074 -31.5 -7.5 -48.8
H15 -0.084 -0.421 -1.971 -75.9 41.9 -59.9
H16 0.512 -1.729 -1.187 -1.7 -81.6 2.2
H17 0.825 1.067 -0.144 -5.0 -59.0 25.4
H18 2.508 -0.239 2.368 57.3 -23.1 70.8
H19 -1.979 0.626 -1.506 3.9 31.1 46.0
H20 -1.319 1.928 -0.298 -3.3 27.8 -3.0
H21 -3.067 0.989 0.070 80.1 16.0 -30.2
H22 -1.556 -1.947 -0.517 -3.6 -69.1 -246.9
H23 -0.823 -2.144 1.057 10.3 -25.5 3.9
H24 -2.452 -1.491 0.786 -36.6 -25.0 13.4
H25 -2.144 0.353 2.221 42.4 41.9 4.6
H26 -0.641 1.545 1.926 11.3 19.0 20.5
H27 -0.710 -0.252 2.691 43.8 -3.1 20.2

N#CC(=N)CC(=O)O

Energy above the relaxed shape: 50.6 kcal/mol

atom x y z Fx Fy Fz
N1 2.903 -0.400 -0.322 14.3 1.8 -1.0
C2 1.772 -0.619 -0.341 -42.9 -4.2 8.5
C3 0.316 -0.923 -0.319 18.5 -91.8 -109.4
N4 -0.131 -1.868 -1.238 14.9 73.3 79.4
C5 -0.543 -0.188 0.615 -12.3 1.8 -7.6
C6 -0.463 1.350 0.359 -3.2 -137.5 -104.0
O7 -0.099 1.700 -0.738 25.8 39.3 13.0
O8 -1.323 1.847 1.108 -27.3 196.9 38.4
H9 0.589 -2.309 -1.838 1.2 18.6 18.2
H10 -0.191 -0.329 1.596 9.5 -12.8 33.4
H11 -1.614 -0.548 0.581 28.1 13.7 -4.8
H12 -1.197 2.977 0.764 -26.5 -99.0 35.8

C=CC/C=C/C(=O)OCOC(C)=O

Energy above the relaxed shape: 3.8 kcal/mol

atom x y z Fx Fy Fz
C1 -0.938 -2.592 2.930 -0.3 -0.4 0.1
C2 -0.031 -2.021 3.720 0.0 0.1 -0.2
C3 0.608 -0.679 3.483 0.2 -0.6 0.0
C4 -0.014 0.094 2.371 -0.4 0.3 0.4
C5 0.629 0.472 1.265 0.8 -0.2 -0.5
C6 -0.074 1.236 0.218 -0.2 0.4 0.1
O7 -1.228 1.574 0.236 -0.5 0.0 0.2
O8 0.779 1.526 -0.802 1.1 0.7 -2.8
C9 0.209 2.219 -1.891 43.5 25.6 -26.4
O10 -0.441 1.318 -2.760 2.7 2.4 1.2
C11 0.364 0.677 -3.651 1.4 -0.3 -0.3
C12 -0.436 -0.277 -4.480 -0.5 -0.1 -0.8
O13 1.544 0.878 -3.742 -0.5 -0.7 -0.4
H14 -1.293 -2.112 2.028 0.1 0.1 0.1
H15 -1.348 -3.562 3.170 0.2 0.3 -0.1
H16 0.300 -2.544 4.610 0.0 0.1 0.0
H17 1.676 -0.812 3.296 -0.2 0.0 0.0
H18 0.530 -0.096 4.406 0.0 0.2 0.0
H19 -1.061 0.364 2.468 0.3 -0.1 -0.1
H20 1.669 0.235 1.090 -0.4 0.1 0.1
H21 -0.557 2.904 -1.546 1.3 0.7 -0.8
H22 1.117 2.756 -2.446 -48.5 -28.6 29.5
H23 0.222 -0.807 -5.159 -0.2 0.2 0.3
H24 -0.957 -0.977 -3.830 0.1 -0.1 0.0
H25 -1.189 0.275 -5.039 0.2 -0.3 0.2